Enthalpies of isomers (calculated, gas phase, 298.15 K, ±0.01 eV)

C8H16O2:

| isomer | ΔH relative to the lowest isomer listed (eV) |
| --- | --- |
| C=C(C)[C@@H](O)[C@@H](O)CCC | 0.039 |
| C=C(C)[C@@H](O)[C@H](O)CCC | 0.000 |

C6H13PS:

| isomer | ΔH relative to the lowest isomer listed (eV) |
| --- | --- |
| CP(C)[C@@H]1CC[C@@H]1S | 0.014 |
| CP(C)[C@@H]1CC[C@H]1S | 0.000 |

C18H20BrNO:

| isomer | ΔH relative to the lowest isomer listed (eV) |
| --- | --- |
| CC(C)[C@@H]1[C@H](CC(=O)c2ccnc3ccccc23)C[C@@H]1Br | 0.110 |
| CC(C)[C@@H]1[C@H](CC(=O)c2ccnc3ccccc23)C[C@H]1Br | 0.086 |
| CC(C)[C@@H]1[C@@H](CC(=O)c2ccnc3ccccc23)C[C@@H]1Br | 0.069 |
| CC(C)[C@@H]1[C@@H](CC(=O)c2ccnc3ccccc23)C[C@H]1Br | 0.000 |

C12H17NO2S:

| isomer | ΔH relative to the lowest isomer listed (eV) |
| --- | --- |
| COc1ccc(CN(C)/C=C\[S@@](C)=O)cc1 | 0.175 |
| COc1ccc(CN(C)/C=C/[S@@](C)=O)cc1 | 0.000 |

C13H13NOS:

| isomer | ΔH relative to the lowest isomer listed (eV) |
| --- | --- |
| C=C[C@@H](S/C=C/CO)c1ccc(C#N)cc1 | 0.013 |
| C=C[C@@H](S/C=C\CO)c1ccc(C#N)cc1 | 0.000 |

C5H9BrO:

| isomer | ΔH relative to the lowest isomer listed (eV) |
| --- | --- |
| OCC/C=C\CBr | 0.035 |
| OCC/C=C/CBr | 0.000 |